Effects of one substituent, computed (gas phase, 298.15 K, machine-learned potential, ±0.4 kcal/mol)

**Bond dissociation enthalpy**

| substituent | molecule | product | bond dissociation enthalpy (kcal/mol) |
| --- | --- | --- | --- |
| trimethylsilyl | CC(=O)NC(C[Si](C)(C)C)OC(C)=O | CC(=O)NC(C[Si](C)(C)C)O[C]=O + [CH3] | 93.6 |
| acetyl | CC(=O)CC(NC(C)=O)OC(C)=O | CC(=O)CC(NC(C)=O)O[C]=O + [CH3] | 94.1 |
| difluoromethyl | CC(=O)NC(CC(F)F)OC(C)=O | CC(=O)NC(CC(F)F)O[C]=O + [CH3] | 94.4 |
| H | CC(=O)NC(C)OC(C)=O | CC(=O)NC(C)O[C]=O + [CH3] | 93.7 |
| formyl | CC(=O)NC(CC=O)OC(C)=O | CC(=O)NC(CC=O)O[C]=O + [CH3] | 94.4 |
| isopropenyl | C=C(C)CC(NC(C)=O)OC(C)=O | C=C(C)CC(NC(C)=O)O[C]=O + [CH3] | 93.3 |

**Proton affinity**

| substituent | molecule | product | proton affinity (kcal/mol) |
| --- | --- | --- | --- |
| H | CN(C=O)CS | CN(C=[OH+])CS | 207.4 |
| acetoxy | CC(=O)OCN(C=O)CS | CC(=O)OCN(C=[OH+])CS | 210.2 |
| 2-furyl | O=CN(CS)Cc1ccco1 | [OH+]=CN(CS)Cc1ccco1 | 210.7 |
| 4-methylphenyl | Cc1ccc(CN(C=O)CS)cc1 | Cc1ccc(CN(C=[OH+])CS)cc1 | 213.1 |
| 2-hydroxyethyl | O=CN(CS)CCCO | OCCCN(C=[OH+])CS | 217.4 |
| bromo | O=CN(CS)CBr | [OH+]=CN(CS)CBr | 200.4 |
| propynyl | CC#CCN(C=O)CS | CC#CCN(C=[OH+])CS | 209.4 |

| substituent | molecule | product | proton affinity (kcal/mol) |
| --- | --- | --- | --- |
| bromo | NCC(O)CBr | [NH3+]CC(O)CBr | 220.9 |
| 4-nitrophenyl | NCC(O)Cc1ccc([N+](=O)[O-])cc1 | [NH3+]CC(O)Cc1ccc([N+](=O)[O-])cc1 | 220.3 |
| 4-(trifluoromethyl)phenyl | NCC(O)Cc1ccc(C(F)(F)F)cc1 | [NH3+]CC(O)Cc1ccc(C(F)(F)F)cc1 | 220.4 |
| amino | NCC(O)CN | NCC(O)C[NH3+] | 232.5 |
| propargyl | C#CCCC(O)CN | C#CCCC(O)C[NH3+] | 226.3 |
| 4-methylphenyl | Cc1ccc(CC(O)CN)cc1 | Cc1ccc(CC(O)C[NH3+])cc1 | 229.9 |
| tert-butyl | CC(C)(C)CC(O)CN | CC(C)(C)CC(O)C[NH3+] | 224.2 |
| methylthio | CSCC(O)CN | CSCC(O)C[NH3+] | 227.2 |
| vinyl | C=CCC(O)CN | C=CCC(O)C[NH3+] | 225.0 |
| methoxycarbonyl | COC(=O)CC(O)CN | COC(=O)CC(O)C[NH3+] | 230.7 |
| cyano | N#CCC(O)CN | N#CCC(O)C[NH3+] | 218.6 |
| ethyl | CCCC(O)CN | CCCC(O)C[NH3+] | 222.4 |
| fluoro | NCC(O)CF | [NH3+]CC(O)CF | 222.0 |
| benzyl | NCC(O)CCc1ccccc1 | [NH3+]CC(O)CCc1ccccc1 | 228.4 |
| H | CC(O)CN | CC(O)C[NH3+] | 221.5 |
| chloro | NCC(O)CCl | [NH3+]CC(O)CCl | 220.8 |
| formyl | NCC(O)CC=O | [NH3+]CC(O)CC=O | 226.9 |
| methylsulfonyl | CS(=O)(=O)CC(O)CN | CS(=O)(=O)CC(O)C[NH3+] | 226.7 |